Reaction energies (computed, gas phase, 298.15 K, machine-learned potential, ±3 kJ/mol)

reaction                                                                                                         type                                                   heat of reaction (kJ/mol)  Gibbs energy of reaction (kJ/mol)
CC(C)(C)c1ccncc1 + ClCl (chlorine) = CC(C)(C)c1ccnc(Cl)c1 + Cl (hydrogen chloride)                               chlorination of the aromatic ring                      -130.8                     -128.2
CC(C)(C)c1ccncc1 + ClCl (chlorine) = CC(C)(C)c1ccncc1Cl + Cl (hydrogen chloride)                                 chlorination of the aromatic ring                      -108.2                     -104.5
CC(C)(C)c1ccncc1 + C (methane) = CC (ethane) + CC(C)c1ccncc1                                                     exchange of groups with methane                        16.7                       9.8
CC(C)(C)c1ccncc1 + O[N+](=O)[O-] (nitric acid) = CC(C)(C)c1ccncc1[N+](=O)[O-] + O (water)                        nitration of the aromatic ring with nitric acid        -94.5                      -88.2
CSCNC(=O)C(C)CNC(C)=O + ClCl (chlorine) = CC(=O)NCC(C)C(=O)NCSCCl + Cl (hydrogen chloride)                       chlorination of a saturated carbon                     -114.8                     -106.0
CSCNC(=O)C(C)CNC(C)=O + OO (hydrogen peroxide) = CC(=O)NCC(C)C(=O)NCS(C)=O + O (water)                           oxidation of the sulfur atom with hydrogen peroxide    -217.3                     -207.6
CSCNC(=O)C(C)CNC(C)=O + C (methane) = CC (ethane) + CSCNC(=O)C(C)CNC=O                                           exchange of groups with methane                        40.7                       38.8
CSCNC(=O)C(C)CNC(C)=O + O (water) = CC(=O)O (acetic acid) + CSCNC(=O)C(C)CN                                      hydrolysis of the C(=O)-N bond                         27.6                       22.0
FCC=Cc1cccc(-c2ccccc2)c1 + O (water) = OC(CF)Cc1cccc(-c2ccccc2)c1                                                addition of water to the C=C bond                      -42.0                      8.1
FCC=Cc1cccc(-c2ccccc2)c1 + Cl (hydrogen chloride) = FCC(Cl)Cc1cccc(-c2ccccc2)c1                                  addition of hydrogen chloride to the C=C bond          -57.8                      -8.1
FCC=Cc1cccc(-c2ccccc2)c1 + [H][H] (hydrogen) = FCCCc1cccc(-c2ccccc2)c1                                           hydrogenation of the C=C bond                          -118.4                     -79.2
FCC=Cc1cccc(-c2ccccc2)c1 + Cl (hydrogen chloride) = FCCC(Cl)c1cccc(-c2ccccc2)c1                                  addition of hydrogen chloride to the C=C bond          -57.6                      -9.6
CC(=O)NC1C=CC=CC=C1 + BrBr (bromine) = CC(=O)NC1C=CC(Br)C(Br)C=C1                                                addition of bromine to the C=C bond                    -73.8                      -25.8
CC(=O)NC1C=CC=CC=C1 + Cl (hydrogen chloride) = CC(=O)NC1C=CC=CCC1Cl                                              addition of hydrogen chloride to the C=C bond          -40.8                      4.1
CC(=O)NC1C=CC=CC=C1 + Cl (hydrogen chloride) = CC(=O)NC1C=CCC(Cl)C=C1                                            addition of hydrogen chloride to the C=C bond          -14.3                      30.4
CC(=O)NC1C=CC=CC=C1 + O (water) = CC(=O)NC1C=CC=CCC1O                                                            addition of water to the C=C bond                      -33.7                      17.1
NCC1CCC(N)CC1 + ClCl (chlorine) = NC1CCC(C(N)Cl)CC1 + Cl (hydrogen chloride)                                     chlorination of a saturated carbon                     -151.5                     -148.0
NCC1CCC(N)CC1 + ClCl (chlorine) = NCC1CCC(N)CC1Cl + Cl (hydrogen chloride)                                       chlorination of a saturated carbon                     -136.3                     -132.5
NCC1CCC(N)CC1 + C (methane) = CC1CCC(N)CC1 + CN (methylamine)                                                    exchange of groups with methane                        17.3                       9.5
CC(=O)OCN(C=O)CS + OO (hydrogen peroxide) = CC(=O)OCN(CS)C(=O)O + O (water)                                      oxidation of the C(=O)-H group with hydrogen peroxide  -333.3                     -331.2
CC(=O)OCN(C=O)CS + C (methane) = CC (ethane) + O=COCN(C=O)CS                                                     exchange of groups with methane                        45.5                       40.6
CC(=O)OCN(C=O)CS + O (water) = CC(=O)OCNCS + O=CO (formic acid)                                                  hydrolysis of the C(=O)-N bond                         27.0                       17.9
CC(=O)OCN(C=O)CS + ClCl (chlorine) = O=CN(CS)COC(=O)CCl + Cl (hydrogen chloride)                                 chlorination of a saturated carbon                     -93.7                      -90.0
CS(=O)C(CC=O)Cc1ccc(Cl)cc1 + O[N+](=O)[O-] (nitric acid) = CS(=O)C(CC=O)Cc1ccc(Cl)cc1[N+](=O)[O-] + O (water)    nitration of the aromatic ring with nitric acid        -110.9                     -101.9
CS(=O)C(CC=O)Cc1ccc(Cl)cc1 + C (methane) = CCc1ccc(Cl)cc1 + CS(=O)CCC=O                                          exchange of groups with methane                        20.2                       6.5
CS(=O)C(CC=O)Cc1ccc(Cl)cc1 + O[N+](=O)[O-] (nitric acid) = CS(=O)C(CC=O)Cc1ccc(Cl)c([N+](=O)[O-])c1 + O (water)  nitration of the aromatic ring with nitric acid        -94.5                      -87.3
CS(=O)C(CC=O)Cc1ccc(Cl)cc1 + C (methane) = C=O (formaldehyde) + CCC(Cc1ccc(Cl)cc1)S(C)=O                         exchange of groups with methane                        47.5                       42.6
CC1CCNC1[N+](=O)[O-] + ClCl (chlorine) = CC1CCNC1(Cl)[N+](=O)[O-] + Cl (hydrogen chloride)                       chlorination of a saturated carbon                     -111.3                     -108.0
CC1CCNC1[N+](=O)[O-] + ClCl (chlorine) = CC1CC(Cl)NC1[N+](=O)[O-] + Cl (hydrogen chloride)                       chlorination of a saturated carbon                     -140.6                     -137.1
CC1CCNC1[N+](=O)[O-] + 3 [H][H] (hydrogen) = CC1CCNC1N + 2 O (water)                                             reduction of the nitro group with hydrogen             -420.2                     -407.6
CCC(C)(C)CC1CC1 + [H][H] (hydrogen) = CCC(C)(C)CC(C)C                                                            opening of the three-membered ring with hydrogen       -146.1                     -112.5
CCC(C)(C)CC1CC1 + [H][H] (hydrogen) = CCCCC(C)(C)CC                                                              opening of the three-membered ring with hydrogen       -147.2                     -114.9
CCC(C)(C)CC1CC1 + C (methane) = CC1CC1 (methylcyclopropane) + CCC(C)(C)C                                         exchange of groups with methane                        9.5                        -0.7
CCC(C)(C)CC1CC1 + C (methane) = CCC(C)C + CCC1CC1 (ethylcyclopropane)                                            exchange of groups with methane                        17.5                       5.1
c1ccc(CC2NC2Oc2ccccc2)cc1 + ClCl (chlorine) = ClC1(Cc2ccccc2)NC1Oc1ccccc1 + Cl (hydrogen chloride)               chlorination of a saturated carbon                     -121.7                     -117.8
c1ccc(CC2NC2Oc2ccccc2)cc1 + ClCl (chlorine) = Clc1ccccc1CC1NC1Oc1ccccc1 + Cl (hydrogen chloride)                 chlorination of the aromatic ring                      -125.7                     -121.5
c1ccc(CC2NC2Oc2ccccc2)cc1 + ClCl (chlorine) = ClC1(Oc2ccccc2)NC1Cc1ccccc1 + Cl (hydrogen chloride)               chlorination of a saturated carbon                     -124.9                     -119.6
c1ccc(CC2NC2Oc2ccccc2)cc1 + O[N+](=O)[O-] (nitric acid) = O=[N+]([O-])c1cccc(OC2NC2Cc2ccccc2)c1 + O (water)      nitration of the aromatic ring with nitric acid        -129.1                     -120.8
CN(C)C1CCCC(C(N)=O)N1 + O (water) = CN(C)C1CCCC(C(=O)O)N1 + N (ammonia)                                          hydrolysis of the C(=O)-N bond                         14.6                       16.0
CN(C)C1CCCC(C(N)=O)N1 + ClCl (chlorine) = CN(C)C1CC(Cl)CC(C(N)=O)N1 + Cl (hydrogen chloride)                     chlorination of a saturated carbon                     -131.1                     -128.9
CN(C)C1CCCC(C(N)=O)N1 + C (methane) = CC1CCCC(N(C)C)N1 + NC=O (formamide)                                        exchange of groups with methane                        37.2                       27.5
CN(C)C1CCCC(C(N)=O)N1 + ClCl (chlorine) = CN(C)C1(Cl)CCCC(C(N)=O)N1 + Cl (hydrogen chloride)                     chlorination of a saturated carbon                     -149.7                     -147.6